Relaxed molecules: calculated positions (Å); atoms in the order of the SMILES, hydrogens last

## C=CC/C=C/C(=O)CC1CC1

atom x y z
C1 -0.616 -3.694 2.681
C2 0.258 -2.721 2.437
C3 0.040 -1.279 2.796
C4 -0.030 -0.418 1.571
C5 0.831 0.566 1.293
C6 0.779 1.418 0.083
O7 1.605 2.298 -0.068
C8 -0.324 1.185 -0.933
C9 -0.190 2.049 -2.152
C10 0.640 1.565 -3.300
C11 -0.860 1.615 -3.424
H12 -1.554 -3.491 3.182
H13 -0.416 -4.716 2.393
H14 1.190 -2.952 1.931
H15 -0.894 -1.191 3.356
H16 0.847 -0.924 3.439
H17 -0.831 -0.648 0.878
H18 1.640 0.804 1.973
H19 -1.282 1.357 -0.434
H20 -0.320 0.130 -1.222
H21 -0.155 3.111 -1.958
H22 1.221 2.290 -3.849
H23 1.104 0.593 -3.202
H24 -1.290 2.374 -4.058
H25 -1.396 0.677 -3.412

Bonds of each atom but hydrogen, with their lengths:
C1: C2 1.330, H12 1.083, H13 1.080
C2: C1 1.330, C3 1.502, H14 1.085
C3: C2 1.502, C4 1.499, H15 1.093, H16 1.091
C4: C3 1.499, C5 1.337, H17 1.084
C5: C4 1.337, C6 1.481, H18 1.083
C6: C5 1.481, O7 1.216, C8 1.518
O7: C6 1.216
C8: C6 1.518, C9 1.500, H19 1.094, H20 1.094
C9: C8 1.500, C10 1.497, C11 1.502, H21 1.080
C10: C9 1.497, C11 1.506, H22 1.079, H23 1.082
C11: C9 1.502, C10 1.506, H24 1.078, H25 1.080

Angles: C1–C2–C3 124°, C2–C3–C4 111°, C3–C4–C5 124°, C4–C5–C6 125°, C5–C6–O7 120°, C5–C6–C8 119°, O7–C6–C8 121°, C6–C8–C9 113°, C8–C9–C10 119°, C8–C9–C11 119°, C10–C9–C11 60°, C9–C10–C11 60°, C9–C11–C10 60°

## N#CC(C(=O)O)C(=O)O

atom x y z
N1 -0.864 0.391 2.612
C2 -0.538 0.457 1.506
C3 -0.116 0.560 0.110
C4 -0.891 -0.405 -0.787
O5 -0.377 -1.150 -1.569
O6 -2.207 -0.267 -0.604
C7 1.376 0.320 -0.082
O8 2.058 0.991 -0.801
O9 1.798 -0.727 0.630
H10 -0.327 1.569 -0.244
H11 -2.645 -0.888 -1.201
H12 2.734 -0.851 0.430

Bonds of each atom but hydrogen, with their lengths:
N1: C2 1.155
C2: N1 1.155, C3 1.462
C3: C2 1.462, C4 1.529, C7 1.523, H10 1.090
C4: C3 1.529, O5 1.196, O6 1.336
O5: C4 1.196
O6: C4 1.336, H11 0.966
C7: C3 1.523, O8 1.197, O9 1.335
O8: C7 1.197
O9: C7 1.335, H12 0.965

Angles: N1–C2–C3 179°, C2–C3–C4 112°, C2–C3–C7 113°, C4–C3–C7 109°, C3–C4–O5 124°, C3–C4–O6 111°, O5–C4–O6 125°, C3–C7–O8 123°, C3–C7–O9 111°, O8–C7–O9 125°

## C#CCc1ncccc1N

atom x y z
C1 -1.105 1.228 2.944
C2 -1.062 0.268 2.215
C3 -0.966 -0.881 1.313
C4 -0.464 -0.514 -0.063
N5 -1.297 -0.730 -1.078
C6 -0.883 -0.453 -2.317
C7 0.381 0.050 -2.588
C8 1.249 0.283 -1.532
C9 0.831 0.004 -0.234
N10 1.683 0.155 0.859
H11 -1.172 2.069 3.588
H12 -1.945 -1.340 1.194
H13 -0.296 -1.620 1.760
H14 -1.589 -0.647 -3.111
H15 0.679 0.261 -3.605
H16 2.241 0.679 -1.706
H17 2.495 0.718 0.661
H18 1.224 0.470 1.701

Bonds of each atom but hydrogen, with their lengths:
C1: C2 1.206, H11 1.061
C2: C1 1.206, C3 1.464
C3: C2 1.464, C4 1.510, H12 1.088, H13 1.093
C4: C3 1.510, N5 1.331, C9 1.405
N5: C4 1.331, C6 1.335
C6: N5 1.335, C7 1.387, H14 1.080
C7: C6 1.387, C8 1.387, H15 1.081
C8: C7 1.387, C9 1.392, H16 1.082
C9: C4 1.405, C8 1.392, N10 1.394
N10: C9 1.394, H17 1.008, H18 1.009

Angles: C1–C2–C3 178°, C2–C3–C4 113°, C3–C4–N5 117°, C3–C4–C9 120°, N5–C4–C9 123°, C4–N5–C6 119°, N5–C6–C7 123°, C6–C7–C8 119°, C7–C8–C9 119°, C4–C9–C8 118°, C4–C9–N10 121°, C8–C9–N10 122°